A distorted molecule, calculated positions (Å) and forces (kJ/mol/Å, ±0.9). Atoms in the order of the SMILES, hydrogens last

## CN(C)N[C@@H](C(=O)O)c1ccc(C#N)cc1

Energy above the relaxed shape: 552.2 kJ/mol

atom x y z Fx Fy Fz
C1 -0.431 -0.968 3.039 -124.8 134.0 161.5
N2 0.679 -1.176 2.196 -12.1 305.6 -88.6
C3 1.003 -2.449 2.205 314.3 -879.6 195.1
N4 0.446 -0.934 0.823 -309.7 108.6 -134.5
C5 0.461 0.466 0.479 -136.3 496.7 190.8
C6 1.864 1.154 0.649 -45.4 -45.8 -438.6
O7 2.272 1.929 -0.237 -63.7 -126.8 291.3
O8 2.577 0.610 1.596 110.1 31.2 96.5
C9 -0.256 0.812 -0.859 53.9 -154.4 44.5
C10 0.314 -0.011 -1.867 -179.0 240.5 -456.1
C11 -0.240 0.224 -3.238 115.4 -160.5 361.1
C12 -1.361 0.982 -3.336 -184.0 245.1 -270.8
C13 -1.964 1.305 -4.614 -470.0 181.0 -1005.1
N14 -2.576 1.629 -5.765 498.9 -262.8 938.8
C15 -1.942 1.849 -2.449 639.3 -415.0 761.2
C16 -1.430 1.696 -1.005 430.7 -442.5 -744.0
H17 -0.139 -1.169 4.074 9.8 4.1 -17.6
H18 -0.677 0.093 2.996 -42.1 -11.1 5.9
H19 -1.324 -1.604 2.867 41.9 18.4 -50.5
H20 0.231 -3.314 1.944 69.0 201.0 28.8
H21 1.901 -2.762 1.636 -56.0 80.7 -29.8
H22 1.385 -2.735 3.230 -76.5 18.7 -58.0
H23 -0.592 -1.098 0.723 113.7 -65.4 -38.3
H24 -0.146 1.178 1.247 81.1 -162.7 -89.5
H25 2.089 -0.101 2.087 -22.1 46.9 -33.7
H26 1.252 -0.563 -1.947 -34.1 7.6 120.5
H27 0.093 -0.298 -4.112 33.4 -14.3 -11.5
H28 -2.727 2.375 -2.347 -550.7 358.2 -126.3
H29 -1.707 2.090 -0.161 -205.4 262.8 397.1